**Proton affinities (calculated, isolated molecules, 298.15 K, ±0.6 kcal/mol)**

**O=C1CC(C2CC2)CCN1C(F)(F)F**

ion formed,atom,proton affinity (kcal/mol)
[OH+]=C1CC(C2CC2)CCN1C(F)(F)F,O,208.3

**O=C(O)c1nc2ccc(Cl)cc2[nH]1**

ion formed,atom,proton affinity (kcal/mol)
O=C(O)c1[nH]c2cc(Cl)ccc2[nH+]1,N,218.0
OC(=[OH+])c1nc2ccc(Cl)cc2[nH]1,O,197.0
O=C([OH2+])c1nc2ccc(Cl)cc2[nH]1,O,177.6

**CCc1cccnc1C(=O)OC**

ion formed,atom,proton affinity (kcal/mol)
CCc1ccc[nH+]c1C(=O)OC,N,229.2
CCc1cccnc1C(=[OH+])OC,O,215.4